Heats of reaction, computed (gas phase, 298.15 K, from a machine-learned potential, ±3 kJ/mol)

{"reaction": "C=Cc1ccc(SC)s1 + O (water) -> CSc1ccc(CCO)s1", "heat_of_reaction_kj_per_mol": -28, "delta_g_kj_per_mol": 19}
{"reaction": "C=Cc1ccc(SC)s1 + O[N+](=O)[O-] (nitric acid) -> C=Cc1cc([N+](=O)[O-])c(SC)s1 + O (water)", "heat_of_reaction_kj_per_mol": -112, "delta_g_kj_per_mol": -104}
{"reaction": "C=Cc1ccc(SC)s1 + O (water) -> CSc1ccc(C(C)O)s1", "heat_of_reaction_kj_per_mol": -36, "delta_g_kj_per_mol": 11}
{"reaction": "C=Cc1ccc(SC)s1 + O[N+](=O)[O-] (nitric acid) -> C=Cc1sc(SC)cc1[N+](=O)[O-] + O (water)", "heat_of_reaction_kj_per_mol": -113, "delta_g_kj_per_mol": -107}
{"reaction": "CC(=O)Nc1ccc(C(N)=O)s1 + O[N+](=O)[O-] (nitric acid) -> CC(=O)Nc1cc([N+](=O)[O-])c(C(N)=O)s1 + O (water)", "heat_of_reaction_kj_per_mol": -112, "delta_g_kj_per_mol": -103}
{"reaction": "CC(=O)Nc1ccc(C(N)=O)s1 + C (methane) -> CC (ethane) + NC(=O)c1ccc(NC=O)s1", "heat_of_reaction_kj_per_mol": 39, "delta_g_kj_per_mol": 38}
{"reaction": "CC(=O)Nc1ccc(C(N)=O)s1 + O (water) -> CC(=O)Nc1ccc(C(=O)O)s1 + N (ammonia)", "heat_of_reaction_kj_per_mol": 1, "delta_g_kj_per_mol": 3}
{"reaction": "CC(=O)Nc1ccc(C(N)=O)s1 + O[N+](=O)[O-] (nitric acid) -> CC(=O)Nc1sc(C(N)=O)cc1[N+](=O)[O-] + O (water)", "heat_of_reaction_kj_per_mol": -141, "delta_g_kj_per_mol": -132}
{"reaction": "CC(=O)Nc1ccc(CN)s1 + O[N+](=O)[O-] (nitric acid) -> CC(=O)Nc1sc(CN)cc1[N+](=O)[O-] + O (water)", "heat_of_reaction_kj_per_mol": -146, "delta_g_kj_per_mol": -138}
{"reaction": "CC(=O)Nc1ccc(CN)s1 + O (water) -> CC(=O)O (acetic acid) + NCc1ccc(N)s1", "heat_of_reaction_kj_per_mol": 14, "delta_g_kj_per_mol": 7}
{"reaction": "CC(=O)Nc1ccc(CN)s1 + O[N+](=O)[O-] (nitric acid) -> CC(=O)Nc1cc([N+](=O)[O-])c(CN)s1 + O (water)", "heat_of_reaction_kj_per_mol": -130, "delta_g_kj_per_mol": -121}
{"reaction": "CC(=O)Nc1ccc(CN)s1 + ClCl (chlorine) -> CC(=O)Nc1sc(CN)cc1Cl + Cl (hydrogen chloride)", "heat_of_reaction_kj_per_mol": -125, "delta_g_kj_per_mol": -122}
{"reaction": "CC(=O)Nc1ccc([N+](=O)[O-])s1 + ClCl (chlorine) -> CC(=O)Nc1sc([N+](=O)[O-])cc1Cl + Cl (hydrogen chloride)", "heat_of_reaction_kj_per_mol": -119, "delta_g_kj_per_mol": -116}
{"reaction": "CC(=O)Nc1ccc([N+](=O)[O-])s1 + 3 [H][H] (hydrogen) -> CC(=O)Nc1ccc(N)s1 + 2 O (water)", "heat_of_reaction_kj_per_mol": -446, "delta_g_kj_per_mol": -435}
{"reaction": "CC(=O)Nc1ccc([N+](=O)[O-])s1 + O[N+](=O)[O-] (nitric acid) -> CC(=O)Nc1cc([N+](=O)[O-])c([N+](=O)[O-])s1 + O (water)", "heat_of_reaction_kj_per_mol": -76, "delta_g_kj_per_mol": -71}
{"reaction": "CC(=O)Nc1ccc([N+](=O)[O-])s1 + ClCl (chlorine) -> CC(=O)Nc1cc(Cl)c([N+](=O)[O-])s1 + Cl (hydrogen chloride)", "heat_of_reaction_kj_per_mol": -99, "delta_g_kj_per_mol": -97}
{"reaction": "CC(=O)Oc1ccc(Br)s1 + O[N+](=O)[O-] (nitric acid) -> CC(=O)Oc1cc([N+](=O)[O-])c(Br)s1 + O (water)", "heat_of_reaction_kj_per_mol": -102, "delta_g_kj_per_mol": -96}
{"reaction": "CC(=O)Oc1ccc(Br)s1 + O (water) -> CC(=O)O (acetic acid) + Oc1ccc(Br)s1", "heat_of_reaction_kj_per_mol": -7, "delta_g_kj_per_mol": -14}
{"reaction": "CC(=O)Oc1ccc(Br)s1 + ClCl (chlorine) -> O=C(CCl)Oc1ccc(Br)s1 + Cl (hydrogen chloride)", "heat_of_reaction_kj_per_mol": -93, "delta_g_kj_per_mol": -89}
{"reaction": "CC(=O)Oc1ccc(Br)s1 + ClCl (chlorine) -> CC(=O)Oc1sc(Br)cc1Cl + Cl (hydrogen chloride)", "heat_of_reaction_kj_per_mol": -113, "delta_g_kj_per_mol": -112}
{"reaction": "CC(=O)Oc1ccc(C(=O)O)s1 + C (methane) -> CC (ethane) + O=COc1ccc(C(=O)O)s1", "heat_of_reaction_kj_per_mol": 44, "delta_g_kj_per_mol": 43}
{"reaction": "CC(=O)Oc1ccc(C(=O)O)s1 + ClCl (chlorine) -> O=C(CCl)Oc1ccc(C(=O)O)s1 + Cl (hydrogen chloride)", "heat_of_reaction_kj_per_mol": -90, "delta_g_kj_per_mol": -86}
{"reaction": "CC(=O)Oc1ccc(C(=O)O)s1 + CO (methanol) -> COC(=O)c1ccc(OC(C)=O)s1 + O (water)", "heat_of_reaction_kj_per_mol": -26, "delta_g_kj_per_mol": -20}
{"reaction": "CC(=O)Oc1ccc(C(=O)O)s1 + C (methane) -> CC(=O)Oc1ccc(C)s1 + O=CO (formic acid)", "heat_of_reaction_kj_per_mol": 42, "delta_g_kj_per_mol": 32}
{"reaction": "CC(=O)Oc1ccc(C(C)C)s1 + O[N+](=O)[O-] (nitric acid) -> CC(=O)Oc1sc(C(C)C)cc1[N+](=O)[O-] + O (water)", "heat_of_reaction_kj_per_mol": -120, "delta_g_kj_per_mol": -112}
{"reaction": "CC(=O)Oc1ccc(C(C)C)s1 + O[N+](=O)[O-] (nitric acid) -> CC(=O)Oc1cc([N+](=O)[O-])c(C(C)C)s1 + O (water)", "heat_of_reaction_kj_per_mol": -121, "delta_g_kj_per_mol": -112}
{"reaction": "CC(=O)Oc1ccc(C(C)C)s1 + C (methane) -> CC(=O)Oc1ccc(C)s1 + CCC (propane)", "heat_of_reaction_kj_per_mol": 19, "delta_g_kj_per_mol": 11}
{"reaction": "CC(=O)Oc1ccc(C(C)C)s1 + C (methane) -> CC (ethane) + CC(C)c1ccc(OC=O)s1", "heat_of_reaction_kj_per_mol": 44, "delta_g_kj_per_mol": 44}
{"reaction": "CC(=O)Oc1ccc(CN)s1 + ClCl (chlorine) -> CC(=O)Oc1ccc(C(N)Cl)s1 + Cl (hydrogen chloride)", "heat_of_reaction_kj_per_mol": -141, "delta_g_kj_per_mol": -137}
{"reaction": "CC(=O)Oc1ccc(CN)s1 + ClCl (chlorine) -> NCc1ccc(OC(=O)CCl)s1 + Cl (hydrogen chloride)", "heat_of_reaction_kj_per_mol": -93, "delta_g_kj_per_mol": -90}
{"reaction": "CC(=O)Oc1ccc(CN)s1 + ClCl (chlorine) -> CC(=O)Oc1sc(CN)cc1Cl + Cl (hydrogen chloride)", "heat_of_reaction_kj_per_mol": -116, "delta_g_kj_per_mol": -114}
{"reaction": "CC(=O)Oc1ccc(CN)s1 + ClCl (chlorine) -> CC(=O)Oc1cc(Cl)c(CN)s1 + Cl (hydrogen chloride)", "heat_of_reaction_kj_per_mol": -119, "delta_g_kj_per_mol": -117}
{"reaction": "CC(=O)Oc1ccc(CO)s1 + O (water) -> CC(=O)O (acetic acid) + OCc1ccc(O)s1", "heat_of_reaction_kj_per_mol": -7, "delta_g_kj_per_mol": -13}
{"reaction": "CC(=O)Oc1ccc(CO)s1 + ClCl (chlorine) -> CC(=O)Oc1sc(CO)cc1Cl + Cl (hydrogen chloride)", "heat_of_reaction_kj_per_mol": -116, "delta_g_kj_per_mol": -114}
{"reaction": "CC(=O)Oc1ccc(CO)s1 + ClCl (chlorine) -> CC(=O)Oc1ccc(C(O)Cl)s1 + Cl (hydrogen chloride)", "heat_of_reaction_kj_per_mol": -133, "delta_g_kj_per_mol": -129}
{"reaction": "CC(=O)Oc1ccc(CO)s1 + O[N+](=O)[O-] (nitric acid) -> CC(=O)Oc1sc(CO)cc1[N+](=O)[O-] + O (water)", "heat_of_reaction_kj_per_mol": -118, "delta_g_kj_per_mol": -110}
{"reaction": "CC(=O)Oc1ccc(O)s1 + C (methane) -> CC (ethane) + O=COc1ccc(O)s1", "heat_of_reaction_kj_per_mol": 43, "delta_g_kj_per_mol": 42}
{"reaction": "CC(=O)Oc1ccc(O)s1 + ClCl (chlorine) -> CC(=O)Oc1cc(Cl)c(O)s1 + Cl (hydrogen chloride)", "heat_of_reaction_kj_per_mol": -121, "delta_g_kj_per_mol": -118}
{"reaction": "CC(=O)Oc1ccc(O)s1 + O (water) -> CC(=O)O (acetic acid) + Oc1ccc(O)s1", "heat_of_reaction_kj_per_mol": -4, "delta_g_kj_per_mol": -10}
{"reaction": "CC(=O)Oc1ccc(O)s1 + O[N+](=O)[O-] (nitric acid) -> CC(=O)Oc1sc(O)cc1[N+](=O)[O-] + O (water)", "heat_of_reaction_kj_per_mol": -120, "delta_g_kj_per_mol": -112}
{"reaction": "CC(=O)Oc1ccc(S)s1 + O[N+](=O)[O-] (nitric acid) -> CC(=O)Oc1sc(S)cc1[N+](=O)[O-] + O (water)", "heat_of_reaction_kj_per_mol": -115, "delta_g_kj_per_mol": -107}
{"reaction": "CC(=O)Oc1ccc(S)s1 + ClCl (chlorine) -> O=C(CCl)Oc1ccc(S)s1 + Cl (hydrogen chloride)", "heat_of_reaction_kj_per_mol": -93, "delta_g_kj_per_mol": -90}
{"reaction": "CC(=O)Oc1ccc(S)s1 + ClCl (chlorine) -> CC(=O)Oc1cc(Cl)c(S)s1 + Cl (hydrogen chloride)", "heat_of_reaction_kj_per_mol": -114, "delta_g_kj_per_mol": -113}
{"reaction": "CC(=O)Oc1ccc(S)s1 + ClCl (chlorine) -> CC(=O)Oc1sc(S)cc1Cl + Cl (hydrogen chloride)", "heat_of_reaction_kj_per_mol": -114, "delta_g_kj_per_mol": -113}
{"reaction": "CC(=O)c1ccc(C(C)(C)C)s1 + CN (methylamine) -> CN=C(C)c1ccc(C(C)(C)C)s1 + O (water)", "heat_of_reaction_kj_per_mol": 0, "delta_g_kj_per_mol": 3}
{"reaction": "CC(=O)c1ccc(C(C)(C)C)s1 + ClCl (chlorine) -> CC(=O)c1ccc(C(C)(C)CCl)s1 + Cl (hydrogen chloride)", "heat_of_reaction_kj_per_mol": -118, "delta_g_kj_per_mol": -115}
{"reaction": "CC(=O)c1ccc(C(C)(C)C)s1 + C#N (hydrogen cyanide) -> CC(C)(C)c1ccc(C(C)(O)C#N)s1", "heat_of_reaction_kj_per_mol": -25, "delta_g_kj_per_mol": 23}
{"reaction": "CC(=O)c1ccc(C(C)(C)C)s1 + NO (hydroxylamine) -> CC(=NO)c1ccc(C(C)(C)C)s1 + O (water)", "heat_of_reaction_kj_per_mol": -40, "delta_g_kj_per_mol": -35}